## Computed deprotonation enthalpies (isolated molecules, 298.15 K, ±1.9 kJ/mol)

### CC(=O)C1=CCCC1

ion formed,atom,deprotonation enthalpy (kJ/mol)
[CH2-]C(=O)C1=CCCC1,C,1534

### CC#CC(C)(O)O

ion formed,atom,deprotonation enthalpy (kJ/mol)
CC#CC(C)([O-])O,O,1507

### ON=Cc1ccnnn1

ion formed,atom,deprotonation enthalpy (kJ/mol)
[O-]N=Cc1ccnnn1,O,1406

### Cc1nc(C(N)=O)cs1

ion formed,atom,deprotonation enthalpy (kJ/mol)
Cc1nc(C([NH-])=O)cs1,N,1511

### ONc1nccnn1

ion formed,atom,deprotonation enthalpy (kJ/mol)
O[N-]c1nccnn1,N,1420
[O-]Nc1nccnn1,O,1464